## Reaction enthalpies from bond strengths, calculated (isolated molecules, 298.15 K, bond dissociation enthalpies in kcal/mol, from a machine-learned potential, ±0.5 kcal/mol)

C#CCNCCN + O -> C#CCNO + CCN
Broken: N-C in C#CCNCCN 85.7, O-H in O 118.6
Formed: N-O in C#CCNO 63.3, C-H in CCN 101.7
ΔH = 204.3 - 165.0 = 39.3 kcal/mol

Cc1cc2ccc(S)cc2o1 + N -> NS + Cc1cc2ccccc2o1
Broken: S-C in Cc1cc2ccc(S)cc2o1 87.6, N-H in N 107.2
Formed: S-N in NS 66.6, C-H in Cc1cc2ccccc2o1 113.0
ΔH = 194.8 - 179.6 = 15.2 kcal/mol

CCCNCS + N -> NCCCNCS + [H][H]
Broken: C-H in CCCNCS 101.5, N-H in N 107.2
Formed: C-N in NCCCNCS 85.6, H-H in [H][H] 104.1
ΔH = 208.7 - 189.7 = 19.0 kcal/mol